Tautomeric equilibria, calculated (gas phase, 298.15 K, ±0.03 eV)

tautomer A: tautomer B, ΔH (A to B) (eV), ΔG (A to B) (eV), B at equilibrium (%)
- CCCC(=O)NCCc1ccccc1: CCCC(O)=NCCc1ccccc1, 0.583, 0.608, <1
- CCCC(=O)NCCc1ccccc1: CCC=C(O)NCCc1ccccc1, 1.135, 1.127, <1
- CC(=O)OC(C)c1ccc(F)cc1: C=C(O)OC(C)c1ccc(F)cc1, 1.119, 1.147, <1
- NCc1cncc(C(N)=O)c1: N=C(O)c1cncc(CN)c1, 0.487, 0.502, <1
- C=CC1CC(=O)N(C(C)(C)C)C1: C=CC1C=C(O)N(C(C)(C)C)C1, 1.236, 1.239, <1
- COC(=O)c1ccc2nc(F)[nH]c2c1: COC(=O)c1ccc2[nH]c(F)nc2c1, 0.010, 0.006, 44
- COC(=O)c1ccc2nc(F)[nH]c2c1: COC(=O)C1C=CC2=NC(F)=NC2=C1, 1.416, 1.402, <1
- COC(=O)c1ccc2nc(F)[nH]c2c1: COC(O)=c1ccc2c(c1)N=C(F)N=2, 1.609, 1.603, <1
- O=C(C=CCCl)CC(F)(F)F: OC(C=CCCl)=CC(F)(F)F, 0.282, 0.290, <1